**Computed conformers (gas phase, atoms numbered as in the SMILES, hydrogens last, ±0.4 kJ/mol)**

**O=[N+]([O-])c1cccc2c1CCCCCC2**

conformer: shape | ΔE (kJ/mol)
1: O1-N2-C4-C5 -127° | 0.0
2: O1-N2-C4-C5 -135° | 0.9
3: O1-N2-C4-C5 -128° | 7.4
4: O1-N2-C4-C5 126° | 14.5

**O=[N+]([O-])c1cccc2c1CCNCC2**

1: O1-N2-C4-C5 -133° | 0.0
2: O1-N2-C4-C5 -45° | 2.5
3: O1-N2-C4-C5 -130° | 4.9
4: O1-N2-C4-C5 -40° | 5.6
5: O1-N2-C4-C5 -134° | 16.2

**O=[N+]([O-])c1ccccc1B(O)O**

1: O1-N2-C4-C5 -37°; C8-C9-B10-O11 20°; C9-B10-O11-H17 -178°; C9-B10-O12-H18 -1°; hydrogen bond O12-H···O3 1.78 Å | 0.0
2: O1-N2-C4-C5 -180°; C8-C9-B10-O11 85°; C9-B10-O11-H17 -179°; C9-B10-O12-H18 179° | 11.5

**O=[N+]([O-])c1ccccc1/C=N/[C@H]1CCC[C@H](OC(F)(F)F)C1**

1: O1-N2-C4-C5 -32°; C8-C9-C10-N11 -25°; C10-N11-C12-C13 113°; C15-C16-O17-C18 128°; C16-O17-C18-F19 178°; N11 on C12 equatorial; O17 on C16 axial | 0.0
2: O1-N2-C4-C5 -146°; C8-C9-C10-N11 20°; C10-N11-C12-C13 121°; C15-C16-O17-C18 75°; C16-O17-C18-F19 166°; N11 on C12 equatorial; O17 on C16 axial | 3.0
3: O1-N2-C4-C5 -58°; C8-C9-C10-N11 150°; C10-N11-C12-C13 126°; C15-C16-O17-C18 120°; C16-O17-C18-F19 60°; N11 on C12 equatorial; O17 on C16 axial | 8.1
4: O1-N2-C4-C5 146°; C8-C9-C10-N11 -24°; C10-N11-C12-C13 -54°; C15-C16-O17-C18 107°; C16-O17-C18-F19 -177°; N11 on C12 equatorial; O17 on C16 axial | 12.0
5: O1-N2-C4-C5 -147°; C8-C9-C10-N11 23°; C10-N11-C12-C13 -72°; C15-C16-O17-C18 133°; C16-O17-C18-F19 57°; N11 on C12 equatorial; O17 on C16 axial | 12.3

**O=[N+]([O-])c1ccccc1CNc1ccc2ocnc2c1**

1: O1-N2-C4-C5 147°; C8-C9-C10-N11 126°; C9-C10-N11-C12 -55°; C10-N11-C12-C13 157°; hydrogen bond N11-H···O1 2.23 Å | 0.0
2: O1-N2-C4-C5 -151°; C8-C9-C10-N11 98°; C9-C10-N11-C12 -62°; C10-N11-C12-C13 140°; hydrogen bond N11-H···O1 2.18 Å | 1.1
3: O1-N2-C4-C5 -39°; C8-C9-C10-N11 127°; C9-C10-N11-C12 -86°; C10-N11-C12-C13 -167° | 2.7
4: O1-N2-C4-C5 -151°; C8-C9-C10-N11 -11°; C9-C10-N11-C12 -85°; C10-N11-C12-C13 22° | 3.0
5: O1-N2-C4-C5 -32°; C8-C9-C10-N11 126°; C9-C10-N11-C12 -52°; C10-N11-C12-C13 -30°; hydrogen bond N11-H···O3 2.24 Å | 3.8

**O=[N+]([O-])c1ccccc1Cc1ccncc1**

1: O1-N2-C4-C5 -143°; C8-C9-C10-C11 -115°; C9-C10-C11-C12 52° | 0.0
2: O1-N2-C4-C5 -145°; C8-C9-C10-C11 -18°; C9-C10-C11-C12 -74° | 1.8
3: O1-N2-C4-C5 -134°; C8-C9-C10-C11 -71°; C9-C10-C11-C12 117° | 5.8